# Calculated reaction thermochemistry (isolated molecules, 298.15 K, ±0.5 kcal/mol)

reaction: ΔH (kcal/mol)
C=CC=CC(=O)S(C)=O + ClCl (chlorine) -> C=CC=CC(=O)S(=O)CCl + Cl (hydrogen chloride): -24.0
C=CC=CC(=O)[SiH3] + [H][H] (hydrogen) -> C=CC=CC(O)[SiH3]: -14.8
C#CC(=O)C=O + NO (hydroxylamine) -> C#CC(=O)C=NO + O (water): -17.5
C=C(C)C(=O)C=O + C (methane) -> C=CC (propene) + CC(=O)C=O: 4.7
C=CC(=O)C(=O)S + Br (hydrogen bromide) -> CC(Br)C(=O)C(=O)S: -15.7
C=CC(=O)C(N)=O + Br (hydrogen bromide) -> CC(Br)C(=O)C(N)=O: -15.9